# Geometry of C=C[C@H](S/C=C\SC)c1ccc(C)cc1, C13H16S2, calculated (gas phase, Å, at the energy minimum)

Rotational constants (GHz): 0.911, 0.200, 0.177

31
C13H16S2
C 1.798 -0.680 -0.920
H 2.126 0.345 -1.036
H -2.511 4.874 3.874
H 4.321 -3.832 -0.567
S -1.029 3.083 3.232
H -1.543 -0.270 -0.370
H -0.986 -2.506 -0.341
H -2.605 3.876 1.566
C -0.579 0.149 -0.662
H 0.665 -4.330 -0.439
H 3.033 -5.010 -0.304
C 0.056 -2.278 -0.525
H -1.933 3.914 5.244
H -3.226 3.275 4.214
H -1.936 1.506 -3.563
C 0.448 -0.954 -0.697
H 3.440 -4.496 -1.937
H 0.202 1.245 -2.401
C -2.313 3.864 4.227
C 0.989 -3.307 -0.580
C -1.422 2.429 0.612
C -1.806 3.153 1.673
H -2.793 0.603 -2.195
H 3.770 -1.480 -1.140
C 2.337 -3.041 -0.810
S -0.073 1.323 0.656
H -1.908 2.565 -0.345
C -1.875 0.997 -2.612
C 3.339 -4.156 -0.906
C 2.726 -1.711 -0.974
C -0.713 0.848 -1.976